Calculated acidities (gas phase, 298.15 K, from a machine-learned potential, ±2 kJ/mol):

CC(C(=O)c1cnsc1)(c1c(C(=O)O)c[nH]c1F)[N+](=O)[O-]

{"ion_formed": "CC(C(=O)c1cnsc1)(c1c(C(=O)O)c[n-]c1F)[N+](=O)[O-]", "atom": "N", "deprotonation_enthalpy_kj_per_mol": 1320.8}
{"ion_formed": "CC(C(=O)c1cnsc1)(c1c(C(=O)[O-])c[nH]c1F)[N+](=O)[O-]", "atom": "O", "deprotonation_enthalpy_kj_per_mol": 1364.0}

NCCCCC(F)(F)F

{"ion_formed": "[NH-]CCCCC(F)(F)F", "atom": "N", "deprotonation_enthalpy_kj_per_mol": 1625.9}

CC(C)CNS(=O)(=O)c1cccc(C(F)(F)F)c1

{"ion_formed": "CC(C)C[N-]S(=O)(=O)c1cccc(C(F)(F)F)c1", "atom": "N", "deprotonation_enthalpy_kj_per_mol": 1407.9}

C=CC1CCC(OC(C)=O)CC1Br

{"ion_formed": "C=CC1CCC(OC([CH2-])=O)CC1Br", "atom": "C", "deprotonation_enthalpy_kj_per_mol": 1533.2}

CSC(=O)C[Si](C)(C)C

{"ion_formed": "CSC(=O)[CH-][Si](C)(C)C", "atom": "C", "deprotonation_enthalpy_kj_per_mol": 1476.7}

C#Cc1cc(OC(C)=O)on1

{"ion_formed": "C#Cc1cc(OC([CH2-])=O)on1", "atom": "C", "deprotonation_enthalpy_kj_per_mol": 1458.0}
{"ion_formed": "[C-]#Cc1cc(OC(C)=O)on1", "atom": "C", "deprotonation_enthalpy_kj_per_mol": 1517.4}

O=C1NC(Cc2ccccc2)C1CO

{"ion_formed": "O=C1[N-]C(Cc2ccccc2)C1CO", "atom": "N", "deprotonation_enthalpy_kj_per_mol": 1457.2}
{"ion_formed": "O=C1NC(Cc2ccccc2)[C-]1CO", "atom": "C", "deprotonation_enthalpy_kj_per_mol": 1521.3}
{"ion_formed": "O=C1NC(Cc2ccccc2)C1C[O-]", "atom": "O", "deprotonation_enthalpy_kj_per_mol": 1524.6}

COC(O)(S)CCN

{"ion_formed": "COC(O)([S-])CCN", "atom": "S", "deprotonation_enthalpy_kj_per_mol": 1428.2}

C#Cc1cc(C)[nH]n1

{"ion_formed": "C#Cc1cc(C)[n-]n1", "atom": "N", "deprotonation_enthalpy_kj_per_mol": 1450.1}
{"ion_formed": "[C-]#Cc1cc(C)[nH]n1", "atom": "C", "deprotonation_enthalpy_kj_per_mol": 1571.8}

C[N+]([O-])=CCO

{"ion_formed": "C[N+]([O-])=CC[O-]", "atom": "O", "deprotonation_enthalpy_kj_per_mol": 1527.9}